Acidities of COCc1ccn[nH]1 (computed, isolated molecules, 298.15 K, ±0.5 kcal/mol)

ion formed: atom; deprotonation enthalpy (kcal/mol)
COCc1ccn[n-]1: N; 349.9